# Conformers (computed, isolated molecules, atoms numbered as in the SMILES, hydrogens last, machine-learned potential, ±0.4 kJ/mol)

## CN(C)[C@H](CN)CC(C)(C)C

conformer,shape,energy above the lowest (kJ/mol)
1,C1-N2-C4-C5 73°; N2-C4-C5-N6 56°; C4-C5-N6-H21 73°; N2-C4-C7-C8 -136°; C4-C7-C8-C9 -174°,0.00
2,C1-N2-C4-C5 77°; N2-C4-C5-N6 55°; C4-C5-N6-H21 -52°; N2-C4-C7-C8 -166°; C4-C7-C8-C9 38°,6.77
3,C1-N2-C4-C5 -72°; N2-C4-C5-N6 162°; C4-C5-N6-H21 -168°; N2-C4-C7-C8 -57°; C4-C7-C8-C9 -161°,6.96
4,C1-N2-C4-C5 -87°; N2-C4-C5-N6 55°; C4-C5-N6-H21 -179°; N2-C4-C7-C8 -72°; C4-C7-C8-C9 -173°,11.49

## CN(C)[C@H](CN)C[C@H]1CO1

conformer,shape,energy above the lowest (kJ/mol)
1,C1-N2-C4-C5 -58°; N2-C4-C5-N6 -59°; C4-C5-N6-H20 39°; N2-C4-C7-C8 173°; C4-C7-C8-C9 -153°,0.00
2,C1-N2-C4-C5 75°; N2-C4-C5-N6 55°; C4-C5-N6-H20 75°; N2-C4-C7-C8 -161°; C4-C7-C8-C9 -149°,0.17
3,C1-N2-C4-C5 80°; N2-C4-C5-N6 56°; C4-C5-N6-H20 70°; N2-C4-C7-C8 -59°; C4-C7-C8-C9 -131°,2.71
4,C1-N2-C4-C5 49°; N2-C4-C5-N6 166°; C4-C5-N6-H20 -66°; N2-C4-C7-C8 -64°; C4-C7-C8-C9 -143°,3.20
5,C1-N2-C4-C5 -153°; N2-C4-C5-N6 54°; C4-C5-N6-H20 71°; N2-C4-C7-C8 -67°; C4-C7-C8-C9 109°,4.41

## CN(C)[C@H](CN)CCC(=O)O

conformer,shape,energy above the lowest (kJ/mol)
1,C1-N2-C4-C5 40°; N2-C4-C5-N6 57°; C4-C5-N6-H21 -175°; N2-C4-C7-C8 -65°; C4-C7-C8-C9 93°; hydrogen bond O11-H···N2 1.68 Å,0.00
2,C1-N2-C4-C5 47°; N2-C4-C5-N6 162°; C4-C5-N6-H21 -56°; N2-C4-C7-C8 -67°; C4-C7-C8-C9 91°; hydrogen bond O11-H···N2 1.70 Å,3.44

## CN(C)[C@H](CN)CP(C)C

conformer,shape,energy above the lowest (kJ/mol)
1,C1-N2-C4-C5 -146°; N2-C4-C5-N6 58°; C4-C5-N6-H20 -55°; N2-C4-C7-P8 -60°; C4-C7-P8-C9 -169°,0.00
2,C1-N2-C4-C5 -148°; N2-C4-C5-N6 56°; C4-C5-N6-H20 70°; N2-C4-C7-P8 -60°; C4-C7-P8-C9 -168°,0.56
3,C1-N2-C4-C5 -161°; N2-C4-C5-N6 57°; C4-C5-N6-H20 72°; N2-C4-C7-P8 -138°; C4-C7-P8-C9 -42°,3.31
4,C1-N2-C4-C5 -162°; N2-C4-C5-N6 161°; C4-C5-N6-H20 -62°; N2-C4-C7-P8 -154°; C4-C7-P8-C9 72°,6.46
5,C1-N2-C4-C5 53°; N2-C4-C5-N6 -86°; C4-C5-N6-H20 51°; N2-C4-C7-P8 -175°; C4-C7-P8-C9 70°,7.87

## CN(C)[C@H](CN)Cc1ccc(F)cc1

conformer,shape,energy above the lowest (kJ/mol)
1,C1-N2-C4-C5 77°; N2-C4-C5-N6 59°; C4-C5-N6-H24 -173°; N2-C4-C7-C8 -165°; C4-C7-C8-C9 -107°,0.00
2,C1-N2-C4-C5 77°; N2-C4-C5-N6 55°; C4-C5-N6-H24 -44°; N2-C4-C7-C8 -64°; C4-C7-C8-C9 -63°,4.03
3,C1-N2-C4-C5 -78°; N2-C4-C5-N6 163°; C4-C5-N6-H24 172°; N2-C4-C7-C8 -67°; C4-C7-C8-C9 -90°,7.20
4,C1-N2-C4-C5 75°; N2-C4-C5-N6 164°; C4-C5-N6-H24 -75°; N2-C4-C7-C8 -66°; C4-C7-C8-C9 -64°,9.30
5,C1-N2-C4-C5 -176°; N2-C4-C5-N6 -49°; C4-C5-N6-H24 -74°; N2-C4-C7-C8 68°; C4-C7-C8-C9 115°,10.26

## CN(C)[C@H](CN)Cc1ccc(N)cc1

conformer,shape,energy above the lowest (kJ/mol)
1,C1-N2-C4-C5 -158°; N2-C4-C5-N6 57°; C4-C5-N6-H24 -44°; N2-C4-C7-C8 -164°; C4-C7-C8-C9 -106°,0.00
2,C1-N2-C4-C5 78°; N2-C4-C5-N6 58°; C4-C5-N6-H24 -52°; N2-C4-C7-C8 -64°; C4-C7-C8-C9 -63°,2.75
3,C1-N2-C4-C5 78°; N2-C4-C5-N6 55°; C4-C5-N6-H24 -44°; N2-C4-C7-C8 -63°; C4-C7-C8-C9 -63°,3.41
4,C1-N2-C4-C5 -60°; N2-C4-C5-N6 -56°; C4-C5-N6-H24 -78°; N2-C4-C7-C8 176°; C4-C7-C8-C9 -109°,4.97